A distorted molecule: calculated forces (kcal/mol/Å, ±0.2) and positions (Å); atoms in the order of the SMILES, hydrogens last

FC(F)(F)c1ccc([C@@H]2C[C@@H]2[C@@H]2CO2)cc1

Energy above the relaxed shape: 12.3 kcal/mol

atom Fx Fy Fz x y z
F1 14.5 10.7 -24.4 1.650 -4.647 -0.641
C2 -41.3 17.3 16.9 1.915 -3.457 -1.261
F3 -0.7 -9.4 -4.7 3.200 -3.169 -1.096
F4 10.7 -12.6 19.8 1.648 -3.541 -2.584
C5 11.1 0.1 -17.3 1.010 -2.406 -0.614
C6 34.6 8.4 53.6 1.390 -1.822 0.550
C7 35.0 -45.7 -31.3 0.606 -0.827 1.190
C8 -41.4 3.2 -25.3 -0.532 -0.429 0.595
C9 -24.4 39.0 28.1 -1.380 0.568 1.239
C10 -18.3 -11.2 -19.9 -2.190 1.604 0.479
C11 12.9 -9.2 8.9 -0.999 2.063 1.206
C12 6.0 -2.1 41.9 0.227 2.471 0.443
C13 38.9 -19.9 -4.2 0.137 3.529 -0.541
O14 -4.4 -6.8 -27.5 0.295 2.133 -0.891
C15 23.6 9.5 29.1 -0.943 -1.017 -0.618
C16 12.1 -39.0 -36.6 -0.172 -1.959 -1.201
H17 -22.7 6.4 -13.4 2.347 -2.127 1.048
H18 10.4 14.1 28.8 0.923 -0.425 2.099
H19 7.9 0.0 -16.1 -1.825 0.286 2.212
H20 11.2 -3.3 0.4 -3.190 1.873 0.829
H21 1.1 -1.0 8.3 -2.109 1.582 -0.611
H22 4.7 0.7 -0.3 -1.180 2.605 2.126
H23 -10.1 3.9 0.2 1.187 2.322 0.959
H24 -37.0 21.1 -8.7 -0.805 3.878 -0.786
H25 0.6 7.3 0.9 1.009 4.105 -0.792
H26 -32.0 13.2 -13.2 -1.814 -0.711 -1.096
H27 -2.8 5.5 5.8 -0.448 -2.411 -2.155